Calculated conformers of O=C(O)[C@@H]1CCC[C@H](/C=N\O)CCC1 (isolated molecules, atoms numbered as in the SMILES, hydrogens last, ±0.004 eV):

{"conformer": "1", "shape": "O1-C2-O3-H15 0°; O1-C2-C4-C5 106°; C7-C8-C9-N10 150°; C9-N10-O11-H25 -178°", "delta_e_ev": 0.000}
{"conformer": "2", "shape": "O1-C2-O3-H15 -1°; O1-C2-C4-C5 109°; C7-C8-C9-N10 87°; C9-N10-O11-H25 178°", "delta_e_ev": 0.006}
{"conformer": "3", "shape": "O1-C2-O3-H15 1°; O1-C2-C4-C5 22°; C7-C8-C9-N10 152°; C9-N10-O11-H25 -178°", "delta_e_ev": 0.026}
{"conformer": "4", "shape": "O1-C2-O3-H15 0°; O1-C2-C4-C5 -81°; C7-C8-C9-N10 73°; C9-N10-O11-H25 178°", "delta_e_ev": 0.043}
{"conformer": "5", "shape": "O1-C2-O3-H15 1°; O1-C2-C4-C5 19°; C7-C8-C9-N10 -55°; C9-N10-O11-H25 179°", "delta_e_ev": 0.077}